**Conformers, computed (isolated molecules, atoms numbered as in the SMILES, hydrogens last, ±0.4 kJ/mol)**

CN[C@@]1(B(O)O)NCCC[C@H]1C:

conformer: shape, energy above the lowest (kJ/mol)
1: C1-N2-C3-B4 63°; N2-C3-B4-O5 82°; C3-B4-O5-H17 7°; C3-B4-O6-H18 175°; N2 on C3 equatorial; B4 on C3 axial; C12 on C11 axial; hydrogen bond O5-H···N7 2.19 Å, 0.00
2: C1-N2-C3-B4 72°; N2-C3-B4-O5 32°; C3-B4-O5-H17 -8°; C3-B4-O6-H18 -178°; N2 on C3 equatorial; B4 on C3 axial; C12 on C11 axial; hydrogen bond O5-H···N2 2.16 Å, 2.51
3: C1-N2-C3-B4 -64°; N2-C3-B4-O5 160°; C3-B4-O5-H17 179°; C3-B4-O6-H18 -178°; N2 on C3 axial; B4 on C3 equatorial; C12 on C11 equatorial, 23.74
4: C1-N2-C3-B4 32°; N2-C3-B4-O5 56°; C3-B4-O5-H17 174°; C3-B4-O6-H18 -174°; N2 on C3 axial; B4 on C3 equatorial; C12 on C11 equatorial, 34.10

C=C(C)[C@@H](CC(=O)O)C(=O)O:

1: C1-C2-C4-C5 -29°; C2-C4-C5-C6 -172°; C4-C5-C6-O7 10°; C5-C6-O8-H20 -179°; C2-C4-C9-O10 -104°, 0.00
2: C1-C2-C4-C5 -52°; C2-C4-C5-C6 -64°; C4-C5-C6-O7 -16°; C5-C6-O8-H20 178°; C2-C4-C9-O10 -108°, 0.79
3: C1-C2-C4-C5 117°; C2-C4-C5-C6 -176°; C4-C5-C6-O7 4°; C5-C6-O8-H20 -179°; C2-C4-C9-O10 79°, 5.46
4: C1-C2-C4-C5 -25°; C2-C4-C5-C6 -65°; C4-C5-C6-O7 -28°; C5-C6-O8-H20 177°; C2-C4-C9-O10 83°, 6.09